# Reaction thermochemistry, calculated (gas phase, 298.15 K, ±0.7 kcal/mol)

| reaction | type | ΔH (kcal/mol) | ΔG (kcal/mol) |
| --- | --- | --- | --- |
| COc1c(Cl)ncnc1S(C)(=O)=O + chlorine, ClCl ⇌ COc1c(Cl)nc(Cl)nc1S(C)(=O)=O + hydrogen chloride, Cl | chlorination of the aromatic ring | -28.1 | -27.6 |
| COc1c(Cl)ncnc1S(C)(=O)=O + nitric acid, O[N+](=O)[O-] ⇌ COc1c(Cl)nc([N+](=O)[O-])nc1S(C)(=O)=O + water, O | nitration of the aromatic ring with nitric acid | -22.2 | -20.9 |
| COc1c(Cl)ncnc1S(C)(=O)=O + chlorine, ClCl ⇌ CS(=O)(=O)c1ncnc(Cl)c1OCCl + hydrogen chloride, Cl | chlorination of a saturated carbon | -28.6 | -27.6 |
| COc1c(Cl)ncnc1S(C)(=O)=O + chlorine, ClCl ⇌ COc1c(Cl)ncnc1S(=O)(=O)CCl + hydrogen chloride, Cl | chlorination of a saturated carbon | -21.9 | -21.0 |
| N#Cc1nccc(S)n1 + water, O ⇌ NC(=O)c1nccc(S)n1 | addition of water to the C≡N bond | -22.6 | -11.4 |
| N#Cc1nccc(S)n1 + chlorine, ClCl ⇌ N#Cc1nc(S)cc(Cl)n1 + hydrogen chloride, Cl | chlorination of the aromatic ring | -29.2 | -28.8 |
| N#Cc1nccc(S)n1 + methane, C ⇌ hydrogen cyanide, C#N + Cc1nccc(S)n1 | exchange of groups with methane | 0.2 | -0.9 |
| N#Cc1nccc(S)n1 + nitric acid, O[N+](=O)[O-] ⇌ N#Cc1ncc([N+](=O)[O-])c(S)n1 + water, O | nitration of the aromatic ring with nitric acid | -23.0 | -21.3 |
| N#Cc1nccc(S)n1 + nitric acid, O[N+](=O)[O-] ⇌ N#Cc1nc(S)cc([N+](=O)[O-])n1 + water, O | nitration of the aromatic ring with nitric acid | -23.7 | -22.4 |
| N#Cc1nccc(S)n1 + chlorine, ClCl ⇌ N#Cc1ncc(Cl)c(S)n1 + hydrogen chloride, Cl | chlorination of the aromatic ring | -27.1 | -26.5 |